## Calculated isomers of C21H39NO (gas phase, 298.15 K, ±1.4 kJ/mol)

| isomer | enthalpy above the lowest of these (kJ/mol) |
| --- | --- |
| C[C@H]1CN(CC(C)(C)C)CC[C@H]2[C@H](CO)C[C@@H]3CCCC[C@@H]3[C@@H]21 | 0.0 |
| C[C@H]1CN(CC(C)(C)C)CC[C@H]2[C@H](CO)C[C@@H]3CCCC[C@H]3[C@H]21 | 1.3 |
| C[C@H]1CN(CC(C)(C)C)CC[C@H]2[C@H](CO)C[C@H]3CCCC[C@H]3[C@H]21 | 21.5 |
| C[C@H]1CN(CC(C)(C)C)CC[C@H]2[C@H](CO)C[C@H]3CCCC[C@@H]3[C@@H]21 | 23.2 |